Bond lengths and angles (computed, gas phase, atoms numbered as in the SMILES, hydrogens last)

C#CC#C[C@@]1(B(O)O)C[C@H](/N=N/c2cnnc(Br)n2)CC[C@H]1CN:

bond: length (Å)
- C1#C2: 1.209
- C2-C3: 1.372
- C3#C4: 1.214
- C4-C5: 1.462
- C5-B6: 1.600
- B6-O7: 1.360
- B6-O8: 1.357
- C5-C9: 1.549
- C9-C10: 1.525
- C10-N11: 1.461
- N11=N12: 1.245
- N12-C13: 1.429
- C13:C14: 1.400
- C14:N15: 1.323
- N15:N16: 1.337
- N16:C17: 1.325
- C17-Br18: 1.876
- C17:N19: 1.332
- C10-C20: 1.525
- C20-C21: 1.523
- C21-C22: 1.524
- C22-C23: 1.524
- C23-N24: 1.460
- C22-C5: 1.552
- N19:C13: 1.316
- C1-H25: 1.062
- O7-H26: 0.960
- O8-H27: 0.961
- C9-H28: 1.092
- C9-H29: 1.092
- C10-H30: 1.093
- C14-H31: 1.079
- C20-H32: 1.093
- C20-H33: 1.091
- C21-H34: 1.088
- C21-H35: 1.095
- C22-H36: 1.096
- C23-H37: 1.091
- C23-H38: 1.099
- N24-H39: 1.010
- N24-H40: 1.012

angle: value (degrees)
- C1-C2-C3: 179.9
- C2-C3-C4: 178.5
- C3-C4-C5: 176.9
- C4-C5-B6: 109.2
- C4-C5-C9: 109.9
- C4-C5-C22: 110.8
- B6-C5-C9: 107.8
- B6-C5-C22: 110.1
- C9-C5-C22: 109.0
- C5-B6-O7: 116.8
- C5-B6-O8: 123.9
- O7-B6-O8: 119.3
- C5-C9-C10: 111.7
- C9-C10-N11: 107.4

NCCC(=O)OCBr:

bond: length (Å)
- N1-C2: 1.460
- C2-C3: 1.517
- C3-C4: 1.500
- C4=O5: 1.201
- C4-O6: 1.363
- O6-C7: 1.398
- C7-Br8: 1.944
- N1-H9: 1.012
- N1-H10: 1.010
- C2-H11: 1.094
- C2-H12: 1.089
- C3-H13: 1.092
- C3-H14: 1.090
- C7-H15: 1.083
- C7-H16: 1.081

angle: value (degrees)
- N1-C2-C3: 110.0
- C2-C3-C4: 112.0
- C3-C4-O5: 126.4
- C3-C4-O6: 110.7
- O5-C4-O6: 122.9
- C4-O6-C7: 115.6
- O6-C7-Br8: 111.3

C#CCC/C(=N\C)c1ccccc1:

bond: length (Å)
- C1#C2: 1.205
- C2-C3: 1.460
- C3-C4: 1.537
- C4-C5: 1.511
- C5=N6: 1.278
- N6-C7: 1.453
- C5-C8: 1.491
- C8:C9: 1.400
- C9:C10: 1.386
- C10:C11: 1.394
- C11:C12: 1.388
- C12:C13: 1.393
- C13:C8: 1.396
- C1-H14: 1.062
- C3-H15: 1.091
- C3-H16: 1.091
- C4-H17: 1.088
- C4-H18: 1.088
- C7-H19: 1.092
- C7-H20: 1.092
- C7-H21: 1.086
- C9-H22: 1.080
- C10-H23: 1.081
- C11-H24: 1.081
- C12-H25: 1.081
- C13-H26: 1.081

angle: value (degrees)
- C1-C2-C3: 178.3
- C2-C3-C4: 111.9
- C3-C4-C5: 111.0
- C4-C5-N6: 124.3
- C4-C5-C8: 118.2
- N6-C5-C8: 117.5
- C5-N6-C7: 119.4
- C5-C8-C9: 119.6
- C5-C8-C13: 121.9
- C9-C8-C13: 118.5
- C8-C9-C10: 120.7
- C9-C10-C11: 120.4
- C10-C11-C12: 119.5
- C11-C12-C13: 120.1